Bond strengths (computed, isolated molecules, 298.15 K, some bonds left out, from a machine-learned potential, ±2 kJ/mol)

COc1sc(CNN)nc1N:

bond	radicals formed	bond dissociation enthalpy (kJ/mol)
C-O	methyl radical, [CH3] + NNCc1nc(N)c([O])s1	165
C-N	[CH2]c1nc(N)c(OC)s1 + [NH]N	213
N-N	COc1sc(C[NH])nc1N + amino radical, [NH2]	275
C-H	COc1sc([CH]NN)nc1N + hydrogen atom, [H]	327
N-H	COc1sc(C[N]N)nc1N + hydrogen atom, [H]	331
N-H	COc1sc(CN[NH])nc1N + hydrogen atom, [H]	346
N-H	COc1sc(CNN)nc1[NH] + hydrogen atom, [H]	354
C-C	COc1s[c]nc1N + [CH2]NN	404
C-O	methoxy radical, C[O] + NNCc1nc(N)[c]s1	410
C-H	[CH2]Oc1sc(CNN)nc1N + hydrogen atom, [H]	413
C-N	COc1[c]nc(CNN)s1 + amino radical, [NH2]	444

CCOc1ccc(OCC2(Br)CCC(NC(C)=O)CN2)cc1:

bond	radicals formed	bond dissociation enthalpy (kJ/mol)
C-O	ethyl radical, [CH2]C + CC(=O)NC1CCC(Br)(COc2ccc([O])cc2)NC1	264
C-Br	CCOc1ccc(OC[C]2CCC(NC(C)=O)CN2)cc1 + bromine atom, [Br]	289
C-C	[CH2]Oc1ccc(OCC)cc1 + CC(=O)NC1CC[C](Br)NC1	363
C-C	methyl radical, [CH3] + [CH2]Oc1ccc(OCC2(Br)CCC(NC(C)=O)CN2)cc1	367
C-C	CCOc1ccc(OCC2(Br)CCC(N[C]=O)CN2)cc1 + methyl radical, [CH3]	370
C-H	CCOc1ccc(OCC2(Br)CCC(NC(C)=O)[CH]N2)cc1 + hydrogen atom, [H]	396
C-H	C[CH]Oc1ccc(OCC2(Br)CCC(NC(C)=O)CN2)cc1 + hydrogen atom, [H]	407
C-N	CCOc1ccc(OCC2(Br)CCC([NH])CN2)cc1 + acetyl radical, C[C]=O	408
C-H	CCOc1ccc(OCC2(Br)CC[C](NC(C)=O)CN2)cc1 + hydrogen atom, [H]	410
C-N	CCOc1ccc(OCC2(Br)CC[CH]CN2)cc1 + CC([NH])=O	410
C-H	[CH2]C(=O)NC1CCC(Br)(COc2ccc(OCC)cc2)NC1 + hydrogen atom, [H]	412
N-H	CCOc1ccc(OCC2(Br)CCC(NC(C)=O)C[N]2)cc1 + hydrogen atom, [H]	418
C-O	CCOc1cc[c]cc1 + CC(=O)NC1CCC(Br)(C[O])NC1	421
C-H	CCOc1ccc(OCC2(Br)C[CH]C(NC(C)=O)CN2)cc1 + hydrogen atom, [H]	422
C-O	CC[O] + CC(=O)NC1CCC(Br)(COc2cc[c]cc2)NC1	423
C-H	[CH2]COc1ccc(OCC2(Br)CCC(NC(C)=O)CN2)cc1 + hydrogen atom, [H]	426
N-H	CCOc1ccc(OCC2(Br)CCC([N]C(C)=O)CN2)cc1 + hydrogen atom, [H]	455
C-H	CCOc1[c]cc(OCC2(Br)CCC(NC(C)=O)CN2)cc1 + hydrogen atom, [H]	468
C-H	CCOc1c[c]c(OCC2(Br)CCC(NC(C)=O)CN2)cc1 + hydrogen atom, [H]	478

CC(C)(C)C(O)C(=O)CCc1ccccc1:

bond	radicals formed	bond dissociation enthalpy (kJ/mol)
C-C	tert-butyl radical, C[C](C)C + O=C([CH]O)CCc1ccccc1	281
C-C	[CH2]C(=O)C(O)C(C)(C)C + benzyl radical, [CH2]c1ccccc1	300
C-H	CC(C)(C)[C](O)C(=O)CCc1ccccc1 + hydrogen atom, [H]	334
C-C	CC(C)(C)[CH]O + O=[C]CCc1ccccc1	338
C-C	methyl radical, [CH3] + C[C](C)C(O)C(=O)CCc1ccccc1	348
C-C	CC(C)(C)C(O)[C]=O + [CH2]Cc1ccccc1	356
C-O	CC(C)(C)[CH]C(=O)CCc1ccccc1 + hydroxyl radical, [OH]	368
C-H	CC(C)(C)C(O)C(=O)C[CH]c1ccccc1 + hydrogen atom, [H]	374
C-H	CC(C)(C)C(O)C(=O)[CH]Cc1ccccc1 + hydrogen atom, [H]	376
C-H	[CH2]C(C)(C)C(O)C(=O)CCc1ccccc1 + hydrogen atom, [H]	422
C-C	[CH2]CC(=O)C(O)C(C)(C)C + phenyl radical, [c]1ccccc1	433
O-H	CC(C)(C)C([O])C(=O)CCc1ccccc1 + hydrogen atom, [H]	437
C-H	CC(C)(C)C(O)C(=O)CCc1[c]cccc1 + hydrogen atom, [H]	469
C-H	CC(C)(C)C(O)C(=O)CCc1c[c]ccc1 + hydrogen atom, [H]	472
C-H	CC(C)(C)C(O)C(=O)CCc1cc[c]cc1 + hydrogen atom, [H]	472

O=C(O)Cc1cc(-c2ccccc2)n[nH]1:

bond	radicals formed	bond dissociation enthalpy (kJ/mol)
C-H	O=C(O)[CH]c1cc(-c2ccccc2)n[nH]1 + hydrogen atom, [H]	336
C-C	O=[C]O + [CH2]c1cc(-c2ccccc2)n[nH]1	338
N-H	O=C(O)CC1=CC(c2ccccc2)=N[N]1 + hydrogen atom, [H]	419
C-C	[CH2]C(=O)O + [c]1cc(-c2ccccc2)n[nH]1	449
C-O	O=[C]Cc1cc(-c2ccccc2)n[nH]1 + hydroxyl radical, [OH]	462
O-H	[O]C(=O)Cc1cc(-c2ccccc2)n[nH]1 + hydrogen atom, [H]	466
C-H	O=C(O)Cc1cc(-c2[c]cccc2)n[nH]1 + hydrogen atom, [H]	469
C-H	O=C(O)Cc1cc(-c2c[c]ccc2)n[nH]1 + hydrogen atom, [H]	471
C-H	O=C(O)Cc1cc(-c2cc[c]cc2)n[nH]1 + hydrogen atom, [H]	472
C-H	O=C(O)Cc1[c]c(-c2ccccc2)n[nH]1 + hydrogen atom, [H]	501
C-C	O=C(O)Cc1c[c]n[nH]1 + phenyl radical, [c]1ccccc1	520

C#CC(C)CN:

bond	radicals formed	bond dissociation enthalpy (kJ/mol)
C-C	C#C[CH]C + [CH2]N	299
C-C	C#C[CH]CN + methyl radical, [CH3]	332
C-H	C#C[C](C)CN + hydrogen atom, [H]	366
C-N	C#CC([CH2])C + amino radical, [NH2]	367
C-H	C#CC(C)[CH]N + hydrogen atom, [H]	388
N-H	C#CC(C)C[NH] + hydrogen atom, [H]	419
C-H	C#CC([CH2])CN + hydrogen atom, [H]	429
C-C	[C]#C + C[CH]CN	523
C-H	[C]#CC(C)CN + hydrogen atom, [H]	556

COc1cscc1[N+](=O)[O-]:

bond	radicals formed	bond dissociation enthalpy (kJ/mol)
C-O	methyl radical, [CH3] + [O]c1cscc1[N+](=O)[O-]	270
C-N	COc1[c]csc1 + O=[N+][O-]	301
C-H	[CH2]Oc1cscc1[N+](=O)[O-] + hydrogen atom, [H]	414
C-O	methoxy radical, C[O] + O=[N+]([O-])c1[c]csc1	424
C-H	COc1[c]scc1[N+](=O)[O-] + hydrogen atom, [H]	497
C-H	COc1cs[c]c1[N+](=O)[O-] + hydrogen atom, [H]	503